# Interaction energies, calculated (gas phase, molecules kept rigid in the shapes that they have in contact, zero with the same shapes far apart, machine-learned potential, ±0.1 kcal/mol)

## C and CC(C)(C)C, C···C

distance (Å),energy (kcal/mol)
3.69,-0.4
3.89,-0.8
4.09,-0.9
4.29,-0.9
4.49,-0.8
4.79,-0.6
5.09,-0.4
5.59,-0.2
6.09,-0.1
7.09,-0.1
8.09,0.0
10.09,0.0

## CCCSC and OC=O, S···H

distance (Å),energy (kcal/mol)
1.82,-3.9
2.02,-8.6
2.22,-9.7
2.42,-9.2
2.62,-8.0
2.92,-6.1
3.22,-4.5
3.72,-2.6
4.22,-1.6
5.22,-0.7
6.22,-0.3
8.22,-0.1

## O=C1CCN1 and Nc1ccccc1, N···N

distance (Å),energy (kcal/mol)
2.57,-5.3
2.77,-8.8
2.97,-9.6
3.17,-9.2
3.37,-8.2
3.67,-6.5
3.97,-5.0
4.47,-3.2
4.97,-2.1
5.97,-1.0
6.97,-0.5
8.97,-0.2

## N#CCC=C=O and c1cc[nH]c1, C···N

distance (Å),energy (kcal/mol)
2.84,-4.5
3.04,-7.5
3.24,-8.2
3.44,-7.8
3.64,-7.0
3.94,-5.6
4.24,-4.3
4.74,-2.8
5.24,-1.9
6.24,-0.9
7.24,-0.5
9.24,-0.2